Calculated electron affinities of radicals (gas phase, 298.15 K, machine-learned potential, ±0.5 kcal/mol)

radical: anion | electron affinity (kcal/mol)
- NC(=O)[C]1CCC(C=O)CC1: NC(=O)[C-]1CCC(C=O)CC1 | 37.0
- NC(=O)C1CC[C](C=O)CC1: NC(=O)C1CC[C-](C=O)CC1 | 42.4
- [NH]c1cccc(C=CCO)c1: [NH-]c1cccc(C=CCO)c1 | 43.6
- Nc1cccc(C=CC[O])c1: Nc1cccc(C=CC[O-])c1 | 49.8
- [CH2]C(=O)c1ccc(C(=O)OC)o1: [CH2-]C(=O)c1ccc(C(=O)OC)o1 | 53.9
- [CH2]C(=O)OCNC(=O)c1cccc(Cl)c1: [CH2-]C(=O)OCNC(=O)c1cccc(Cl)c1 | 55.1
- O=C(O)C(=O)[CH]O: O=C(O)C(=O)[CH-]O | 57.3
- NC(=O)c1cccc(C[O])c1: NC(=O)c1cccc(C[O-])c1 | 57.5
- COOC1CC([S])CO1: COOC1CC([S-])CO1 | 57.6
- O=S(=O)([C]1CCCOC1)c1ccn[nH]1: O=S(=O)(c1ccn[nH]1)[C-]1CCCOC1 | 60.2
- CCc1nc(C([NH])=O)c[nH]1: CCc1nc(C([NH-])=O)c[nH]1 | 60.8
- CCC1=NC(C(N)=O)=C[N]1: CCc1nc(C(N)=O)c[n-]1 | 70.1
- [NH]C(=O)C1CCC(C=O)CC1: [NH-]C(=O)C1CCC(C=O)CC1 | 70.8
- [NH]C(=O)c1cccc(CO)c1: [NH-]C(=O)c1cccc(CO)c1 | 73.1
- CC(=O)OC[N]C(=O)c1cccc(Cl)c1: CC(=O)OC[N-]C(=O)c1cccc(Cl)c1 | 79.8
- O=S(=O)(C1=CC=N[N]1)C1CCCOC1: O=S(=O)(c1ccn[n-]1)C1CCCOC1 | 94.0